# Computed reaction enthalpies from bond strengths (gas phase, 298.15 K, bond dissociation enthalpies in kJ/mol, ±2 kJ/mol)

O=C(O)c1ccnc(-c2ccccc2)c1 + F → O=C(O)c1ccnc(F)c1 + c1ccccc1
Broken: C-C in O=C(O)c1ccnc(-c2ccccc2)c1 480, F-H in F 570
Formed: C-F in O=C(O)c1ccnc(F)c1 528, C-H in c1ccccc1 471
ΔH = 1050 - 999 = 51 kJ/mol

CCC(=O)C=CCF + Br → CCBr + O=CC=CCF
Broken: C-C in CCC(=O)C=CCF 352, Br-H in Br 365
Formed: C-Br in CCBr 296, C-H in O=CC=CCF 378
ΔH = 717 - 674 = 43 kJ/mol